Enthalpies of homolysis (calculated, gas phase, 298.15 K, some bonds left out, ±0.02 eV)

C=C(C=Cc1cccs1)OC(F)(F)F

bond,radicals formed,enthalpy of homolysis (eV)
C-F,C=C(C=Cc1cccs1)O[C](F)F + [F],5.506
C-C,[CH]=CC(=C)OC(F)(F)F + [c]1cccs1,5.425
C-C,C=[C]OC(F)(F)F + [CH]=Cc1cccs1,5.155
C-H,C=C(C=Cc1cc[c]s1)OC(F)(F)F + [H],5.102
C-H,C=C(C=Cc1[c]ccs1)OC(F)(F)F + [H],5.024
C-H,C=C(C=Cc1c[c]cs1)OC(F)(F)F + [H],5.017
C-H,[CH]=C(C=Cc1cccs1)OC(F)(F)F + [H],4.979
C-H,C=C([C]=Cc1cccs1)OC(F)(F)F + [H],4.628
C-H,C=C(C=[C]c1cccs1)OC(F)(F)F + [H],4.537
C-O,C=[C]C=Cc1cccs1 + [O]C(F)(F)F,4.097
C-O,C=C([O])C=Cc1cccs1 + F[C](F)F,3.437

O=C(CC1CO1)OO

bond,radicals formed,enthalpy of homolysis (eV)
C-H,O=C(CC1[CH]O1)OO + [H],4.504
C-H,O=C(C[C]1CO1)OO + [H],4.461
O-H,[O]OC(=O)CC1CO1 + [H],4.193
C-H,O=C([CH]C1CO1)OO + [H],4.022
C-C,[CH2]C(=O)OO + [CH]1CO1,3.966
C-O,O=[C]CC1CO1 + [O]O,3.574
O-O,[O]C(=O)CC1CO1 + [OH],2.009

CC(=O)NCC(=O)O

bond,radicals formed,enthalpy of homolysis (eV)
O-H,CC(=O)NCC([O])=O + [H],4.839
C-O,CC(=O)NC[C]=O + [OH],4.799
N-H,CC(=O)[N]CC(=O)O + [H],4.724
C-H,[CH2]C(=O)NCC(=O)O + [H],4.274
C-N,C[C]=O + [NH]CC(=O)O,4.196
C-N,CC([NH])=O + [CH2]C(=O)O,3.984
C-C,[CH3] + O=[C]NCC(=O)O,3.875
C-C,[CH2]NC(C)=O + O=[C]O,3.747
C-H,CC(=O)N[CH]C(=O)O + [H],3.637